Effects of one substituent (computed, isolated molecules, 298.15 K, ±0.02 eV)

**Bond dissociation enthalpy**

substituent,molecule,product,bond dissociation enthalpy (eV)
4-pyridyl,C[Si](C)(C)c1ccc(-c2ccncc2)[nH]1,C[Si](C)(C)c1c[c]c(-c2ccncc2)[nH]1 + [H],5.145
isopropyl,CC(C)c1ccc([Si](C)(C)C)[nH]1,CC(C)c1[c]cc([Si](C)(C)C)[nH]1 + [H],5.155
H,C[Si](C)(C)c1ccc[nH]1,C[Si](C)(C)c1c[c]c[nH]1 + [H],5.163
propynyl,CC#Cc1ccc([Si](C)(C)C)[nH]1,CC#Cc1[c]cc([Si](C)(C)C)[nH]1 + [H],5.187
carboxy,C[Si](C)(C)c1ccc(C(=O)O)[nH]1,C[Si](C)(C)c1c[c]c(C(=O)O)[nH]1 + [H],5.198

**Hydrogenation of the C=O bond with [H][H]**

substituent,molecule,product,reaction enthalpy (eV)
2-thienyl,CP(C)C(=O)Cc1cccs1,CP(C)C(O)Cc1cccs1,-0.709
methylthio,CSCC(=O)P(C)C,CSCC(O)P(C)C,-0.707
cyclopropyl,CP(C)C(=O)CC1CC1,CP(C)C(O)CC1CC1,-0.671
4-chlorophenyl,CP(C)C(=O)Cc1ccc(Cl)cc1,CP(C)C(O)Cc1ccc(Cl)cc1,-0.658
carboxymethyl,CP(C)C(=O)CCC(=O)O,CP(C)C(O)CCC(=O)O,-0.545

**Proton affinity**

substituent,molecule,product,proton affinity (eV)
methylsulfonyl,CS(=O)(=O)c1ccncc1S(C)(=O)=O,CS(=O)(=O)c1cc[nH+]cc1S(C)(=O)=O,9.092
hydroxy,CS(=O)(=O)c1cnccc1O,CS(=O)(=O)c1c[nH+]ccc1O,9.507
vinyl,C=Cc1ccncc1S(C)(=O)=O,C=Cc1cc[nH+]cc1S(C)(=O)=O,9.508
ethyl,CCc1ccncc1S(C)(=O)=O,CCc1cc[nH+]cc1S(C)(=O)=O,9.536
isopropyl,CC(C)c1ccncc1S(C)(=O)=O,CC(C)c1cc[nH+]cc1S(C)(=O)=O,9.580